**Calculated bond dissociation enthalpies (gas phase, 298.15 K, ±0.019 eV)**

**COC(N)(CC=O)OC**

| bond | radicals formed | bond dissociation enthalpy (eV) |
| --- | --- | --- |
| N-H | COC([NH])(CC=O)OC + [H] (hydrogen atom) | 4.546 |
| C-H | [CH2]OC(N)(CC=O)OC + [H] (hydrogen atom) | 4.282 |
| C-H | COC(N)([CH]C=O)OC + [H] (hydrogen atom) | 4.162 |
| C-N | CO[C](CC=O)OC + [NH2] (amino radical) | 3.907 |
| C-H | COC(N)(C[C]=O)OC + [H] (hydrogen atom) | 3.901 |
| C-O | C[O] (methoxy radical) + CO[C](N)CC=O | 3.864 |
| C-C | [CH2]C(N)(OC)OC + [CH]=O (formyl radical) | 3.667 |
| C-O | [CH3] (methyl radical) + COC(N)([O])CC=O | 3.604 |
| C-C | CO[C](N)OC + [CH2]C=O | 3.476 |

**N=CC1CO1**

| bond | radicals formed | bond dissociation enthalpy (eV) |
| --- | --- | --- |
| C-H | N=CC1[CH]O1 + [H] (hydrogen atom) | 4.548 |
| C-H | N=[C]C1CO1 + [H] (hydrogen atom) | 4.235 |
| C-H | N=C[C]1CO1 + [H] (hydrogen atom) | 4.186 |
| C-C | [CH]=N + [CH]1CO1 | 4.125 |
| N-H | [N]=CC1CO1 + [H] (hydrogen atom) | 3.963 |

**CCc1c[nH]c(O)c1**

| bond | radicals formed | bond dissociation enthalpy (eV) |
| --- | --- | --- |
| C-H | CCc1[c]c(O)[nH]c1 + [H] (hydrogen atom) | 5.197 |
| C-H | CCc1[c][nH]c(O)c1 + [H] (hydrogen atom) | 5.185 |
| C-O | CCc1c[c][nH]c1 + [OH] (hydroxyl radical) | 5.004 |
| C-C | [CH2]C (ethyl radical) + Oc1c[c]c[nH]1 | 4.688 |
| C-H | [CH2]Cc1c[nH]c(O)c1 + [H] (hydrogen atom) | 4.395 |
| C-H | C[CH]c1c[nH]c(O)c1 + [H] (hydrogen atom) | 3.792 |
| N-H | CCC1=C[N]C(O)=C1 + [H] (hydrogen atom) | 3.435 |
| C-C | [CH3] (methyl radical) + [CH2]c1c[nH]c(O)c1 | 3.338 |
| O-H | CCc1c[nH]c([O])c1 + [H] (hydrogen atom) | 2.918 |

**OCC=CCBr**

| bond | radicals formed | bond dissociation enthalpy (eV) |
| --- | --- | --- |
| C-H | OC[C]=CCBr + [H] (hydrogen atom) | 4.766 |
| C-H | OCC=[C]CBr + [H] (hydrogen atom) | 4.729 |
| O-H | [O]CC=CCBr + [H] (hydrogen atom) | 4.593 |
| C-C | [CH]=CCO + [CH2]Br | 4.389 |
| C-C | [CH2]O + [CH]=CCBr | 4.271 |
| C-H | OCC=C[CH]Br + [H] (hydrogen atom) | 3.725 |
| C-H | O[CH]C=CCBr + [H] (hydrogen atom) | 3.438 |
| C-O | [OH] (hydroxyl radical) + [CH2]C=CCBr | 3.394 |
| C-Br | [CH2]C=CCO + [Br] (bromine atom) | 2.444 |